Deprotonation enthalpies (computed, gas phase, 298.15 K, ±0.02 eV):

C=CC(O)CN:

ion formed: atom; deprotonation enthalpy (eV)
C=CC([O-])CN: O; 15.989

C#CCC1=NCCO1:

[C-]#CCC1=NCCO1: C; 16.360

CSCC(=O)CC(C)C:

CS[CH-]C(=O)CC(C)C: C; 15.400
CSCC(=O)[CH-]C(C)C: C; 15.639

C1CC2ONCC2N1:

C1CC2ONCC2[N-]1: N; 16.439
C1CC2O[N-]CC2N1: N; 16.491

CC(C)CN=CS:

CC(C)CN=C[S-]: S; 14.532

O=Cc1coc(CO)n1:

O=Cc1coc(C[O-])n1: O; 15.685

c1cc2c(cn1)NCC2:

c1cc2c(cn1)[N-]CC2: N; 15.680

CC(=O)C(C)CC#N:

[CH2-]C(=O)C(C)CC#N: C; 15.382
CC(=O)[C-](C)CC#N: C; 15.431
CC(=O)C(C)[CH-]C#N: C; 15.865